Distorted molecules, computed forces (eV/Å, ±0.009) and positions (Å). Atoms in the order of the SMILES, hydrogens last

## C=C/C=C/S[C@@H](C=C)CC=C

Energy above the relaxed shape: 5.110 eV

Forces:
C1 -14.598 -4.822 -1.130
C2 5.234 -0.742 2.901
C3 3.979 10.233 -10.211
C4 0.282 -4.763 4.142
S5 -0.456 1.519 0.236
C6 -1.729 -2.943 -1.477
C7 -2.797 -2.491 -1.649
C8 1.606 1.336 -1.595
C9 4.864 6.811 -4.820
C10 -1.395 -0.900 2.036
C11 -0.156 3.781 -2.198
H12 2.801 2.500 -2.059
H13 7.973 2.990 0.834
H14 -1.582 -1.012 0.334
H15 -4.412 -6.159 6.353
H16 1.126 1.210 -0.789
H17 0.223 -0.176 0.582
H18 0.819 1.524 2.484
H19 -0.495 0.071 1.253
H20 0.221 0.182 -0.098
H21 -2.876 -2.256 6.219
H22 0.269 -1.635 -1.805
H23 0.955 -1.426 -0.705
H24 0.333 -3.168 0.433
H25 -0.187 0.336 0.730

Positions:
C1 4.477 -1.359 2.940
C2 3.468 -0.918 1.963
C3 2.133 -1.445 1.841
C4 1.408 -0.752 0.774
S5 -0.128 -1.445 0.375
C6 -0.913 0.168 -0.183
C7 -0.201 0.491 -1.471
C8 0.434 1.616 -1.636
C9 -2.479 -0.278 -0.421
C10 -3.158 1.014 -0.953
C11 -4.050 0.926 -1.937
H12 3.860 -2.202 3.729
H13 5.333 -1.012 2.998
H14 3.966 -0.140 1.297
H15 1.705 -1.983 2.439
H16 1.737 -0.018 0.119
H17 -0.878 1.011 0.492
H18 -0.433 -0.224 -2.416
H19 0.917 1.830 -2.626
H20 0.511 2.313 -0.814
H21 -2.909 -0.628 0.346
H22 -2.572 -0.973 -1.175
H23 -3.293 1.955 -0.321
H24 -4.448 2.041 -2.234
H25 -4.100 0.134 -2.702

Bond to hydrogen, length, relaxed length, force on H away from its neighbour:
C1–H12 1.309 1.081 -4.171
C1–H13 0.925 1.080 8.548
C2–H14 1.139 1.085 -1.579
C3–H15 0.911 1.084 9.878
C4–H16 1.037 1.085 1.712
C6–H17 1.081 1.091 0.233
C7–H18 1.208 1.085 -3.004
C8–H19 1.122 1.080 -1.305
C8–H20 1.080 1.082 0.059
C9–H21 0.946 1.093 7.181
C9–H22 1.030 1.093 2.401
C10–H23 1.142 1.084 -1.679
C11–H24 1.221 1.080 -3.108
C11–H25 1.102 1.082 -0.740

## N#CCCC(=O)OC(=O)CC(=O)O

Energy above the relaxed shape: 5.068 eV

Forces:
N1 -0.725 -1.579 0.855
C2 0.646 2.047 -0.008
C3 4.143 -4.186 -3.843
C4 -4.843 -0.769 -4.274
C5 -3.219 1.350 2.657
O6 0.321 0.144 -0.294
O7 6.867 -1.853 -3.595
C8 16.657 -6.609 11.750
O9 -19.712 8.334 -11.128
C10 -3.659 0.667 6.613
C11 -1.070 7.900 4.201
O12 -0.481 -0.849 -1.374
O13 2.404 -8.760 -2.569
H14 -2.206 1.114 2.893
H15 0.711 0.733 1.293
H16 0.278 0.543 -0.176
H17 2.159 1.180 1.663
H18 3.064 -0.777 -1.426
H19 -0.292 -0.322 -1.449
H20 -1.045 1.690 -1.788

Positions:
N1 1.388 -2.425 0.729
C2 1.885 -1.776 -0.070
C3 2.330 -0.597 -0.797
C4 1.295 0.027 -1.552
C5 0.395 0.783 -0.691
O6 0.746 1.193 0.382
O7 -0.992 0.948 -1.070
C8 -2.075 1.190 -0.356
O9 -2.878 1.563 -0.892
C10 -1.877 0.961 1.063
C11 -1.308 -0.383 1.667
O12 -0.942 -0.456 2.828
O13 -1.236 -1.134 0.720
H14 3.162 -1.038 -1.742
H15 2.913 0.087 -0.266
H16 1.676 0.655 -2.337
H17 0.532 -0.683 -2.196
H18 -3.039 1.131 1.582
H19 -1.333 1.722 1.689
H20 -0.759 -1.979 1.155

Bond to hydrogen, length, relaxed length, force on H away from its neighbour:
C3–H14 1.334 1.088 -3.793
C3–H15 1.044 1.088 1.535
C4–H16 1.075 1.091 0.544
C4–H17 1.225 1.087 -2.903
C10–H18 1.284 1.089 -3.452
C10–H19 1.126 1.088 -1.165
O13–H20 1.063 0.971 -2.543

## C=C[C@@H](OC/C=C\O)[Si](C)(C)C

Energy above the relaxed shape: 1.641 eV

Forces:
C1 1.426 1.839 -0.357
C2 -3.990 -2.413 -4.186
C3 0.781 -0.919 1.371
O4 -0.687 2.495 0.669
C5 1.240 0.533 -0.570
C6 -2.577 -2.203 1.263
C7 2.927 -6.341 -3.053
O8 -0.273 -2.009 -0.164
Si9 -0.255 0.116 -0.021
C10 0.680 2.633 0.138
C11 4.354 -1.348 1.000
C12 -1.274 1.954 -2.660
H13 -0.040 0.162 0.113
H14 -0.061 -0.649 0.716
H15 1.844 0.905 2.218
H16 -0.201 -0.632 0.265
H17 -0.076 0.182 0.217
H18 -0.256 0.236 0.034
H19 1.939 0.044 -1.224
H20 -1.836 7.215 2.398
H21 -0.337 1.545 0.502
H22 -0.761 -0.149 0.500
H23 0.191 -1.177 -0.992
H24 -0.048 -0.837 0.241
H25 -1.925 -0.103 -1.448
H26 -1.411 -0.240 0.411
H27 -0.592 1.049 0.502
H28 0.118 -1.680 1.565
H29 0.319 -0.178 -0.104
H30 0.782 -0.027 0.661

Positions:
C1 -0.968 -2.782 1.167
C2 -0.289 -1.590 1.162
C3 -0.476 -0.607 -0.022
O4 -0.664 0.644 0.555
C5 -1.969 0.881 1.187
C6 -2.122 2.362 1.601
C7 -1.308 3.380 1.416
O8 -0.101 3.361 0.738
Si9 1.101 -0.541 -1.069
C10 2.561 -0.268 0.048
C11 0.832 0.873 -2.336
C12 1.268 -2.219 -1.851
H13 -1.579 -3.094 0.328
H14 -0.781 -3.484 1.935
H15 0.302 -1.285 1.923
H16 -1.306 -0.804 -0.709
H17 -2.054 0.194 2.029
H18 -2.711 0.574 0.447
H19 -3.105 2.508 2.210
H20 -1.478 4.270 1.650
H21 0.055 2.402 0.463
H22 3.496 -0.110 -0.553
H23 2.415 0.698 0.661
H24 2.771 -1.001 0.795
H25 0.016 0.682 -2.928
H26 1.800 0.930 -2.948
H27 0.841 1.797 -1.822
H28 1.286 -3.030 -1.219
H29 2.142 -2.209 -2.490
H30 0.393 -2.343 -2.557

Bond to hydrogen, length, relaxed length, force on H away from its neighbour:
C1–H13 1.084 1.083 -0.112
C1–H14 1.057 1.081 0.940
C2–H15 1.011 1.086 3.022
C3–H16 1.095 1.100 0.100
C5–H17 1.090 1.095 0.059
C5–H18 1.092 1.098 0.085
C6–H19 1.166 1.081 -2.269
C7–H20 0.936 1.079 7.795
O8–H21 1.010 0.969 -1.656
C10–H22 1.123 1.091 -0.922
C10–H23 1.153 1.090 -1.537
C10–H24 1.067 1.090 0.734
C11–H25 1.026 1.092 2.386
C11–H26 1.147 1.091 -1.422
C11–H27 1.057 1.090 1.156
C12–H28 1.028 1.090 2.289
C12–H29 1.083 1.090 0.317
C12–H30 1.131 1.092 -1.015

## C[S@@](=O)[C@H]1C(=O)NC(=O)[C@@H]1F

Energy above the relaxed shape: 0.955 eV

Forces:
C1 -0.785 0.077 0.705
S2 2.187 2.873 -6.348
O3 -3.801 -3.155 4.394
C4 2.079 0.104 0.908
C5 1.244 -2.580 -4.005
O6 -2.559 0.990 4.150
N7 1.595 1.036 -2.225
C8 -0.597 -0.563 0.226
O9 -0.266 0.793 0.908
C10 -1.380 1.494 -0.525
F11 0.825 -0.986 0.986
H12 -0.236 -0.560 0.272
H13 0.075 0.200 0.598
H14 1.149 0.936 -0.819
H15 0.420 -0.261 0.189
H16 -0.308 -0.206 0.847
H17 0.357 -0.192 -0.264

Positions:
C1 -0.725 -1.831 -1.735
S2 -1.361 -0.571 -0.557
O3 -2.234 -1.240 0.279
C4 0.142 -0.257 0.280
C5 1.124 0.682 -0.477
O6 1.781 0.425 -1.551
N7 1.097 1.864 0.162
C8 0.401 1.922 1.318
O9 0.269 2.896 1.981
C10 -0.153 0.504 1.568
F11 0.459 0.039 2.659
H12 -0.355 -2.634 -1.121
H13 -1.510 -2.149 -2.435
H14 0.101 -1.487 -2.279
H15 0.582 -1.219 0.495
H16 1.562 2.635 -0.332
H17 -1.229 0.596 1.801

Bond to hydrogen, length, relaxed length, force on H away from its neighbour:
C1–H12 1.076 1.089 0.492
C1–H13 1.099 1.088 -0.492
C1–H14 1.047 1.088 1.639
C4–H15 1.079 1.087 0.441
N7–H16 1.027 1.008 -0.702
C10–H17 1.105 1.088 -0.419

## C#CC/N=C\C=C\Cc1ccccc1

Energy above the relaxed shape: 0.408 eV

Forces:
C1 4.230 0.230 -1.045
C2 -2.747 -0.024 0.774
C3 0.146 -1.437 -0.808
N4 0.152 0.487 1.710
C5 -1.003 1.306 0.527
C6 0.206 -0.205 -0.861
C7 -0.657 1.158 0.823
C8 0.035 -0.573 1.510
C9 -0.561 -1.715 -0.588
C10 2.484 1.356 0.280
C11 -1.594 -1.305 -1.146
C12 1.191 0.186 -0.189
C13 -1.383 -0.343 0.541
C14 -0.060 -0.494 -0.873
H15 -1.606 -0.098 0.349
H16 0.070 -0.033 0.127
H17 0.108 0.548 -0.176
H18 0.187 -0.433 -1.001
H19 0.306 -0.479 -0.452
H20 0.141 -0.138 -0.062
H21 0.054 0.173 -0.383
H22 0.037 0.162 -0.541
H23 -1.176 -0.131 0.327
H24 0.706 0.694 0.539
H25 -0.426 0.280 0.434
H26 0.729 0.137 -0.230
H27 0.430 0.691 0.415

Positions:
C1 -0.937 -2.246 2.498
C2 0.262 -2.182 2.212
C3 1.683 -2.098 1.907
N4 2.032 -2.924 0.674
C5 1.676 -2.430 -0.433
C6 0.898 -1.186 -0.668
C7 0.629 -0.864 -1.955
C8 -0.159 0.392 -2.392
C9 -0.611 1.283 -1.226
C10 0.206 2.247 -0.722
C11 -0.107 3.010 0.416
C12 -1.353 2.782 1.011
C13 -2.183 1.791 0.518
C14 -1.826 1.026 -0.573
H15 -1.941 -2.301 2.692
H16 2.247 -2.537 2.721
H17 1.999 -1.077 1.802
H18 1.938 -3.000 -1.286
H19 0.536 -0.547 0.152
H20 0.948 -1.508 -2.761
H21 -1.048 0.033 -2.908
H22 0.482 0.969 -3.038
H23 1.222 2.403 -1.180
H24 0.531 3.788 0.718
H25 -1.600 3.349 1.878
H26 -3.166 1.609 0.992
H27 -2.480 0.218 -0.963

Bond to hydrogen, length, relaxed length, force on H away from its neighbour:
C1–H15 1.024 1.061 1.646
C3–H16 1.083 1.087 0.145
C3–H17 1.074 1.094 0.570
C5–H18 1.059 1.089 1.086
C6–H19 1.101 1.081 -0.715
C7–H20 1.080 1.087 0.170
C8–H21 1.089 1.094 0.080
C8–H22 1.078 1.093 0.433
C10–H23 1.125 1.083 -1.213
C11–H24 1.050 1.081 1.098
C12–H25 1.065 1.080 0.601
C13–H26 1.106 1.081 -0.769
C14–H27 1.110 1.083 -0.902

## CC(=O)OOC(=O)Cc1ccccc1

Energy above the relaxed shape: 11.132 eV

Forces:
C1 -6.765 3.197 -10.048
C2 -4.822 -1.724 -7.661
O3 3.314 -2.002 6.943
O4 1.211 0.364 -2.998
O5 0.667 0.402 0.871
C6 1.613 8.743 5.715
O7 -3.311 -6.880 -2.741
C8 0.017 -6.582 6.116
C9 3.711 4.682 -7.457
C10 -6.391 -0.128 2.072
C11 4.580 2.802 -2.494
C12 -4.141 2.034 -3.182
C13 2.386 3.936 -8.270
C14 -1.062 -5.163 6.801
H15 -3.469 -5.237 5.735
H16 2.541 -3.084 0.953
H17 8.533 7.881 5.444
H18 1.670 0.802 -0.815
H19 -1.935 0.053 -1.223
H20 1.915 -0.350 -0.603
H21 1.043 -2.046 1.547
H22 0.629 -1.986 3.010
H23 -1.828 0.454 1.885
H24 -0.110 -0.166 0.400

Positions:
C1 -2.491 1.099 3.583
C2 -1.786 0.579 2.433
O3 -2.150 0.930 1.163
O4 -1.357 -0.646 2.885
O5 -0.841 -1.450 1.527
C6 0.336 -1.044 1.148
O7 0.990 0.350 1.777
C8 1.035 -1.622 0.033
C9 1.068 -0.734 -0.962
C10 0.035 -0.014 -1.467
C11 -0.097 0.690 -2.638
C12 1.253 0.861 -3.241
C13 2.359 0.201 -2.743
C14 2.305 -0.512 -1.707
H15 -2.914 0.624 4.257
H16 -3.364 2.020 3.166
H17 -1.849 1.642 3.867
H18 0.365 -2.566 -0.072
H19 2.084 -1.860 0.507
H20 -0.988 -0.028 -0.895
H21 -0.885 1.417 -3.099
H22 1.225 1.532 -4.294
H23 3.304 0.160 -3.458
H24 3.201 -1.059 -1.437

Bond to hydrogen, length, relaxed length, force on H away from its neighbour:
C1–H15 0.927 1.087 8.439
C1–H16 1.336 1.084 -4.085
C1–H17 0.888 1.088 12.736
C8–H18 1.162 1.090 -1.540
C8–H19 1.175 1.089 -2.231
C10–H20 1.172 1.083 -1.961
C11–H21 1.167 1.081 -2.590
C12–H22 1.249 1.081 -3.619
C13–H23 1.186 1.081 -2.609
C14–H24 1.084 1.082 0.092

## C#CCc1ccc(CC=C)[nH]1

Energy above the relaxed shape: 1.464 eV

Forces:
C1 -2.625 0.463 1.162
C2 3.320 -0.468 -1.539
C3 -1.465 -1.919 -4.185
C4 0.016 6.027 3.253
C5 0.569 -0.360 -1.657
C6 1.059 -4.974 -2.548
C7 0.312 -0.453 -1.429
C8 2.590 -1.374 2.884
C9 -1.131 0.698 -2.284
C10 -0.119 -0.855 2.080
N11 -5.138 0.796 6.116
H12 -0.696 0.009 0.394
H13 1.829 0.283 1.462
H14 -0.291 -1.106 1.509
H15 0.322 0.322 -0.297
H16 -0.977 2.273 1.944
H17 -0.759 0.515 -1.234
H18 -0.506 0.177 -0.462
H19 -0.114 0.113 -0.424
H20 1.086 0.000 -0.022
H21 -0.769 0.283 -0.056
H22 3.486 -0.453 -4.667

Positions:
C1 1.404 -3.118 -1.151
C2 0.296 -2.955 -0.604
C3 -0.960 -2.649 0.087
C4 -1.055 -1.304 0.500
C5 -1.689 -0.692 1.643
C6 -1.438 0.766 1.645
C7 -0.619 0.985 0.572
C8 -0.097 2.286 -0.008
C9 1.436 2.147 -0.210
C10 1.944 2.338 -1.464
N11 -0.338 -0.238 -0.102
H12 2.352 -3.235 -1.662
H13 -1.855 -2.876 -0.688
H14 -1.105 -3.326 0.862
H15 -2.312 -1.247 2.351
H16 -1.803 1.365 2.365
H17 -0.568 2.586 -0.891
H18 -0.181 3.007 0.815
H19 2.042 1.914 0.669
H20 2.978 2.203 -1.634
H21 1.394 2.480 -2.368
H22 0.202 -0.309 -0.834

Bond to hydrogen, length, relaxed length, force on H away from its neighbour:
C1–H12 1.083 1.062 -0.796
C3–H13 1.205 1.094 -2.351
C3–H14 1.039 1.089 1.886
C5–H15 1.094 1.078 -0.539
C6–H16 1.005 1.076 3.102
C8–H17 1.045 1.093 1.533
C8–H18 1.097 1.091 -0.191
C9–H19 1.093 1.084 -0.428
C10–H20 1.057 1.079 1.066
C10–H21 1.068 1.083 0.481
N11–H22 0.912 1.005 5.843